Heats of reaction, computed (gas phase, 298.15 K, ±0.9 kcal/mol)

{"reaction": "COc1cc(OC(C)=O)cc(C(C)(C)C)c1 + C (methane) → CC (ethane) + COc1cc(OC(C)=O)cc(C(C)C)c1", "reaction_enthalpy_kcal_per_mol": 3.9}
{"reaction": "COc1cc(OC(C)=O)cc(C(C)(C)C)c1 + ClCl (chlorine) → COc1cc(OC(C)=O)cc(C(C)(C)C)c1Cl + Cl (hydrogen chloride)", "reaction_enthalpy_kcal_per_mol": -23.2}
{"reaction": "COc1cc(OC(C)=O)cc(C(C)(C)C)c1 + ClCl (chlorine) → COc1cc(C(C)(C)C)cc(OC(C)=O)c1Cl + Cl (hydrogen chloride)", "reaction_enthalpy_kcal_per_mol": -26.7}
{"reaction": "COc1cc(OC(C)=O)cc(C(C)(C)C)c1 + O[N+](=O)[O-] (nitric acid) → COc1cc(OC(C)=O)c([N+](=O)[O-])c(C(C)(C)C)c1 + O (water)", "reaction_enthalpy_kcal_per_mol": -22.6}
{"reaction": "COc1cc(OC(C)=O)cc(C(C)(C)C)c1 + C (methane) → CC (ethane) + COc1cc(OC=O)cc(C(C)(C)C)c1", "reaction_enthalpy_kcal_per_mol": 10.1}
{"reaction": "COc1cc(OC(C)=O)cc(C(C)(C)C)c1 + ClCl (chlorine) → COc1cc(OC(C)=O)cc(C(C)(C)CCl)c1 + Cl (hydrogen chloride)", "reaction_enthalpy_kcal_per_mol": -28.6}
{"reaction": "COc1cc(OC(C)=O)cc(C(C)(C)C)c1 + O[N+](=O)[O-] (nitric acid) → COc1cc(OC(C)=O)cc(C(C)(C)C)c1[N+](=O)[O-] + O (water)", "reaction_enthalpy_kcal_per_mol": -21.4}
{"reaction": "COc1cc(OC(C)=O)cc(C(C)(C)C)c1 + ClCl (chlorine) → CC(=O)Oc1cc(OCCl)cc(C(C)(C)C)c1 + Cl (hydrogen chloride)", "reaction_enthalpy_kcal_per_mol": -30.4}
{"reaction": "COc1cc(S(C)(=O)=O)cc(S(C)(=O)=O)c1 + ClCl (chlorine) → COc1cc(S(C)(=O)=O)cc(S(C)(=O)=O)c1Cl + Cl (hydrogen chloride)", "reaction_enthalpy_kcal_per_mol": -23.4}
{"reaction": "COc1cc(S(C)(=O)=O)cc(S(C)(=O)=O)c1 + ClCl (chlorine) → CS(=O)(=O)c1cc(OCCl)cc(S(C)(=O)=O)c1 + Cl (hydrogen chloride)", "reaction_enthalpy_kcal_per_mol": -29.1}
{"reaction": "COc1cc(S(C)(=O)=O)cc(S(C)(=O)=O)c1 + ClCl (chlorine) → COc1cc(S(C)(=O)=O)c(Cl)c(S(C)(=O)=O)c1 + Cl (hydrogen chloride)", "reaction_enthalpy_kcal_per_mol": -21.5}
{"reaction": "COc1cc(S(C)(=O)=O)cc(S(C)(=O)=O)c1 + O[N+](=O)[O-] (nitric acid) → COc1cc(S(C)(=O)=O)c([N+](=O)[O-])c(S(C)(=O)=O)c1 + O (water)", "reaction_enthalpy_kcal_per_mol": -18.9}
{"reaction": "COc1cc(S(C)(=O)=O)cc(S(C)(=O)=O)c1 + ClCl (chlorine) → COc1cc(S(C)(=O)=O)cc(S(=O)(=O)CCl)c1 + Cl (hydrogen chloride)", "reaction_enthalpy_kcal_per_mol": -23.1}
{"reaction": "COc1cc(S(C)(=O)=O)cc(S(C)(=O)=O)c1 + O[N+](=O)[O-] (nitric acid) → COc1cc(S(C)(=O)=O)cc(S(C)(=O)=O)c1[N+](=O)[O-] + O (water)", "reaction_enthalpy_kcal_per_mol": -19.1}
{"reaction": "COc1cc(S)cc(CO)c1 + ClCl (chlorine) → OCc1cc(S)cc(OCCl)c1 + Cl (hydrogen chloride)", "reaction_enthalpy_kcal_per_mol": -29.9}
{"reaction": "COc1cc(S)cc(CO)c1 → COc1cc(S)cc(C=O)c1 + [H][H] (hydrogen)", "reaction_enthalpy_kcal_per_mol": 13.8}
{"reaction": "COc1cc(S)cc(CO)c1 + O[N+](=O)[O-] (nitric acid) → COc1cc(S)cc(CO)c1[N+](=O)[O-] + O (water)", "reaction_enthalpy_kcal_per_mol": -25.7}
{"reaction": "COc1cc(S)cc(CO)c1 + ClCl (chlorine) → COc1cc(S)c(Cl)c(CO)c1 + Cl (hydrogen chloride)", "reaction_enthalpy_kcal_per_mol": -28.9}
{"reaction": "COc1cc(S)cc(CO)c1 + ClCl (chlorine) → COc1cc(CO)cc(S)c1Cl + Cl (hydrogen chloride)", "reaction_enthalpy_kcal_per_mol": -27.8}
{"reaction": "COc1cc(S)cc(CO)c1 + O[N+](=O)[O-] (nitric acid) → COc1cc(CO)cc(S)c1[N+](=O)[O-] + O (water)", "reaction_enthalpy_kcal_per_mol": -24.0}
{"reaction": "COc1cc(S)cc(CO)c1 + C (methane) → CO (methanol) + COc1cc(C)cc(S)c1", "reaction_enthalpy_kcal_per_mol": 4.8}
{"reaction": "COc1cc(S)cc(CO)c1 + ClCl (chlorine) → COc1cc(S)cc(C(O)Cl)c1 + Cl (hydrogen chloride)", "reaction_enthalpy_kcal_per_mol": -32.8}
{"reaction": "CS(=O)(=O)c1cc(Br)cc(S(C)(=O)=O)c1 + ClCl (chlorine) → CS(=O)(=O)c1cc(Br)c(Cl)c(S(C)(=O)=O)c1 + Cl (hydrogen chloride)", "reaction_enthalpy_kcal_per_mol": -23.1}
{"reaction": "CS(=O)(=O)c1cc(Br)cc(S(C)(=O)=O)c1 + O[N+](=O)[O-] (nitric acid) → CS(=O)(=O)c1cc(Br)c([N+](=O)[O-])c(S(C)(=O)=O)c1 + O (water)", "reaction_enthalpy_kcal_per_mol": -18.0}
{"reaction": "CS(=O)(=O)c1cc(Br)cc(S(C)(=O)=O)c1 + O[N+](=O)[O-] (nitric acid) → CS(=O)(=O)c1cc(Br)cc(S(C)(=O)=O)c1[N+](=O)[O-] + O (water)", "reaction_enthalpy_kcal_per_mol": -17.9}
{"reaction": "CS(=O)(=O)c1cc(Br)cc(S(C)(=O)=O)c1 + ClCl (chlorine) → CS(=O)(=O)c1cc(Br)cc(S(=O)(=O)CCl)c1 + Cl (hydrogen chloride)", "reaction_enthalpy_kcal_per_mol": -22.7}
{"reaction": "CS(=O)(=O)c1cc(Br)cc(S(C)(=O)=O)c1 + Cl (hydrogen chloride) → CS(=O)(=O)c1cc(Cl)cc(S(C)(=O)=O)c1 + Br (hydrogen bromide)", "reaction_enthalpy_kcal_per_mol": 1.1}
{"reaction": "CS(=O)(=O)c1cc(Br)cc(S(C)(=O)=O)c1 + ClCl (chlorine) → CS(=O)(=O)c1cc(Br)cc(S(C)(=O)=O)c1Cl + Cl (hydrogen chloride)", "reaction_enthalpy_kcal_per_mol": -21.4}